Conformers, computed (gas phase, atoms numbered as in the SMILES, hydrogens last, machine-learned potential, ±0.004 eV)

C=CC/C(=N/Cc1ccc(F)cc1)OC

{"conformer": "1", "shape": "C1-C2-C3-C4 8°; C2-C3-C4-N5 -100°; C4-N5-C6-C7 -80°; N5-C6-C7-C8 -61°; C3-C4-O14-C15 11°", "relative_energy_ev": 0.000}
{"conformer": "2", "shape": "C1-C2-C3-C4 7°; C2-C3-C4-N5 -104°; C4-N5-C6-C7 171°; N5-C6-C7-C8 -157°; C3-C4-O14-C15 14°", "relative_energy_ev": 0.022}
{"conformer": "3", "shape": "C1-C2-C3-C4 -130°; C2-C3-C4-N5 -96°; C4-N5-C6-C7 -80°; N5-C6-C7-C8 -64°; C3-C4-O14-C15 11°", "relative_energy_ev": 0.035}

C=CC/C(=N\Cc1ccc(F)cc1)OC

{"conformer": "1", "shape": "C1-C2-C3-C4 114°; C2-C3-C4-N5 -113°; C4-N5-C6-C7 74°; N5-C6-C7-C8 -148°; C3-C4-O14-C15 -178°", "relative_energy_ev": 0.000}
{"conformer": "2", "shape": "C1-C2-C3-C4 2°; C2-C3-C4-N5 -84°; C4-N5-C6-C7 -86°; N5-C6-C7-C8 143°; C3-C4-O14-C15 -178°", "relative_energy_ev": 0.011}
{"conformer": "3", "shape": "C1-C2-C3-C4 125°; C2-C3-C4-N5 -90°; C4-N5-C6-C7 -85°; N5-C6-C7-C8 -37°; C3-C4-O14-C15 -178°", "relative_energy_ev": 0.016}
{"conformer": "4", "shape": "C1-C2-C3-C4 -123°; C2-C3-C4-N5 87°; C4-N5-C6-C7 -174°; N5-C6-C7-C8 170°; C3-C4-O14-C15 177°", "relative_energy_ev": 0.023}
{"conformer": "5", "shape": "C1-C2-C3-C4 -116°; C2-C3-C4-N5 -99°; C4-N5-C6-C7 76°; N5-C6-C7-C8 -136°; C3-C4-O14-C15 -177°", "relative_energy_ev": 0.024}

CC(=O)NC=C=CCc1cccs1

{"conformer": "1", "shape": "C1-C2-N4-C5 179°; C2-N4-C5-C6 -179°; C6-C7-C8-C9 -112°; C7-C8-C9-C10 -125°", "relative_energy_ev": 0.000}
{"conformer": "2", "shape": "C1-C2-N4-C5 180°; C2-N4-C5-C6 -180°; C6-C7-C8-C9 -117°; C7-C8-C9-C10 -114°", "relative_energy_ev": 0.001}
{"conformer": "3", "shape": "C1-C2-N4-C5 -178°; C2-N4-C5-C6 180°; C6-C7-C8-C9 117°; C7-C8-C9-C10 120°", "relative_energy_ev": 0.020}
{"conformer": "4", "shape": "C1-C2-N4-C5 178°; C2-N4-C5-C6 -179°; C6-C7-C8-C9 -120°; C7-C8-C9-C10 102°", "relative_energy_ev": 0.029}
{"conformer": "5", "shape": "C1-C2-N4-C5 178°; C2-N4-C5-C6 -179°; C6-C7-C8-C9 -117°; C7-C8-C9-C10 104°", "relative_energy_ev": 0.029}

C=Cc1cccc(C(=O)OCC(C)(C)C)c1

{"conformer": "1", "shape": "C1-C2-C3-C4 174°; C6-C7-C8-O9 -1°; C7-C8-O10-C11 179°; C8-O10-C11-C12 -180°; O10-C11-C12-C13 60°", "relative_energy_ev": 0.000}
{"conformer": "2", "shape": "C1-C2-C3-C4 178°; C6-C7-C8-O9 178°; C7-C8-O10-C11 179°; C8-O10-C11-C12 179°; O10-C11-C12-C13 179°", "relative_energy_ev": 0.001}
{"conformer": "3", "shape": "C1-C2-C3-C4 0°; C6-C7-C8-O9 -179°; C7-C8-O10-C11 -179°; C8-O10-C11-C12 -179°; O10-C11-C12-C13 62°", "relative_energy_ev": 0.002}
{"conformer": "4", "shape": "C1-C2-C3-C4 1°; C6-C7-C8-O9 0°; C7-C8-O10-C11 -180°; C8-O10-C11-C12 -180°; O10-C11-C12-C13 61°", "relative_energy_ev": 0.003}
{"conformer": "5", "shape": "C1-C2-C3-C4 6°; C6-C7-C8-O9 -179°; C7-C8-O10-C11 179°; C8-O10-C11-C12 -105°; O10-C11-C12-C13 -178°", "relative_energy_ev": 0.016}

CCC(C)(C)C[Si](C)(C)[C@H]1CCC[C@@H](F)C1

{"conformer": "1", "shape": "C1-C2-C3-C4 -178°; C2-C3-C6-Si7 -165°; C3-C6-Si7-C8 -44°; C6-Si7-C10-C11 179°; Si7 on C10 equatorial; F15 on C14 equatorial", "relative_energy_ev": 0.000}
{"conformer": "2", "shape": "C1-C2-C3-C4 65°; C2-C3-C6-Si7 -166°; C3-C6-Si7-C8 -167°; C6-Si7-C10-C11 50°; Si7 on C10 equatorial; F15 on C14 equatorial", "relative_energy_ev": 0.007}
{"conformer": "3", "shape": "C1-C2-C3-C4 64°; C2-C3-C6-Si7 75°; C3-C6-Si7-C8 -44°; C6-Si7-C10-C11 175°; Si7 on C10 equatorial; F15 on C14 equatorial", "relative_energy_ev": 0.016}
{"conformer": "4", "shape": "C1-C2-C3-C4 -177°; C2-C3-C6-Si7 102°; C3-C6-Si7-C8 -177°; C6-Si7-C10-C11 45°; Si7 on C10 equatorial; F15 on C14 equatorial", "relative_energy_ev": 0.090}
{"conformer": "5", "shape": "C1-C2-C3-C4 178°; C2-C3-C6-Si7 65°; C3-C6-Si7-C8 73°; C6-Si7-C10-C11 -165°; Si7 on C10 axial; F15 on C14 axial", "relative_energy_ev": 0.102}

c1cc(-c2nccc(C3CC3)n2)ccn1

{"conformer": "1", "shape": "C2-C3-C4-N5 174°; C7-C8-C9-C10 146°", "relative_energy_ev": 0.000}
{"conformer": "2", "shape": "C2-C3-C4-N5 0°; C7-C8-C9-C10 -35°", "relative_energy_ev": 0.077}